## Computed isomers (isolated molecules, 298.15 K)

### C5H8O3S2 (±0.02 eV)

isomer: enthalpy above the lowest of these (eV)
C[S@](=O)CC(=S)OCC=O: 2.259
C[S@](=O)/C=C/C(=O)OCS: 1.831
C[S@](=O)/C(O)=C/C(=O)CS: 1.718
CC(=O)OCC(=S)[S@](C)=O: 1.710
C[S@](=O)CC(=S)CC(=O)O: 1.235
C[S@](=O)C(=S)CCC(=O)O: 1.213
COC(=O)CSC(=O)CS: 0.497
CC(=O)CSSCC(=O)O: 0.000

### C9H12N2O2 (±0.01 eV)

CC(=O)N[C@H]1C[C@@H](C#N)CCC1=O: 0.004
CC(=O)N[C@H]1C[C@H](C#N)CCC1=O: 0.000

### C4H13NOSi (±0.014 eV)

C[N+](C)([O-])CC[SiH3]: 2.054
COCC[C@H](N)[SiH3]: 0.620
COC[C@H]([SiH3])CN: 0.553
NCC[C@H]([SiH3])CO: 0.118
NC[C@H]([SiH3])CCO: 0.112
NC[C@H](CO)C[SiH3]: 0.000

### C13H7N7O (±0.013 eV)

C(=N/c1ccc2nnncc2n1)/c1cc2ocnc2cn1: 0.212
C(=N\c1ccc2nnncc2n1)/c1cc2ocnc2cn1: 0.000

### C8H9F2NO (±0.01 eV)

N#CC[C@H]1CC[C@@H](C(F)F)C1=O: 0.012
N#CC[C@H]1CC[C@H](C(F)F)C1=O: 0.000

### C6H10O2S (±0.008 eV)

CS[C@H](O)/C=C\C(C)=O: 0.046
CS[C@H](O)/C=C/C(C)=O: 0.000